# Computed tautomeric equilibria (gas phase, 298.15 K, ±0.4 to 0.9 kcal/mol)

tautomer A,tautomer B,ΔH (A to B) (kcal/mol),ΔG (A to B) (kcal/mol),B at equilibrium (%)
C1=CC2=NCCC2=NN1,c1cc2c(nn1)CCN2,-5.1,-4.3,>99
C1=NNC2=NCC2=C1,c1cc2c(nn1)NC2,-6.9,-6.7,>99
C1=NNC2=NCCC2=C1,c1cc2c(nn1)NCC2,-5.1,-4.3,>99
C1=CC2CCN=C2N=N1,c1cc2c(nn1)NCC2,-31.8,-31.5,>99
C1=NNC2=NCOC2=C1,c1cc2c(nn1)NCO2,3.7,3.6,<1
C1=CC2CCN=C2O1,c1cc2c(o1)NCC2,0.5,0.2,42
C1=CC2NCN=C2S1,c1cc2c(s1)NCN2,-1.5,-1.7,95
c1cc2cnnc-2c[nH]1,c1cc2c[nH]nc2cn1,-13.2,-13.1,>99
c1cc2cn[nH]c2cn1,c1cc2c[nH]nc2cn1,4.0,4.2,<1
c1cc2cc(=NCc3cnc4onnc4c3)[nH]cc2[nH]1,c1cc2cc(NCc3cnc4onnc4c3)ncc2[nH]1,-18.8,-18.3,>99
c1cc2cc(NCc3cnc4onnc4c3)[nH]cc-2n1,c1cc2cc(NCc3cnc4onnc4c3)ncc2[nH]1,-17.2,-17.0,>99